Bonds broken and formed (calculated, isolated molecules, 298.15 K, bond dissociation enthalpies in kJ/mol, machine-learned potential, ±3 kJ/mol)

CS(=O)(=O)c1c[nH]c2cc(Cl)ccc12 + ClCl (chlorine) -> CS(=O)(=O)c1c[nH]c2cc(Cl)cc(Cl)c12 + Cl (hydrogen chloride): ΔH -109 kJ/mol
  broken: C-H in CS(=O)(=O)c1c[nH]c2cc(Cl)ccc12 480, Cl-Cl in ClCl (chlorine) 242
  formed: C-Cl in CS(=O)(=O)c1c[nH]c2cc(Cl)cc(Cl)c12 400, H-Cl in Cl (hydrogen chloride) 431

CCCC(=O)c1cccc(-c2ccccc2)c1 + [H][H] (hydrogen) -> CCC (propane) + O=Cc1cccc(-c2ccccc2)c1: ΔH -17 kJ/mol
  broken: C-C in CCCC(=O)c1cccc(-c2ccccc2)c1 353, H-H in [H][H] (hydrogen) 435
  formed: C-H in CCC (propane) 424, C-H in O=Cc1cccc(-c2ccccc2)c1 381